**Conformers (calculated, gas phase, atoms numbered as in the SMILES, hydrogens last, ±0.1 kcal/mol)**

CS(=O)(=O)[C@@H]1CO[C@H](C=O)C1:

conformer: shape | energy above the lowest (kcal/mol)
- 1: C1-S2-C5-C6 62°; O7-C8-C9-O10 -141° | 0.00
- 2: C1-S2-C5-C6 63°; O7-C8-C9-O10 -137° | 0.61
- 3: C1-S2-C5-C6 -63°; O7-C8-C9-O10 145° | 1.21
- 4: C1-S2-C5-C6 55°; O7-C8-C9-O10 -13° | 1.34
- 5: C1-S2-C5-C6 -57°; O7-C8-C9-O10 6° | 1.37

CS(=O)(=O)[C@@H]1CO[C@@H](CN)C1:

- 1: C1-S2-C5-C6 -173°; O7-C8-C9-N10 59°; C8-C9-N10-H21 178° | 0.00
- 2: C1-S2-C5-C6 -179°; O7-C8-C9-N10 62°; C8-C9-N10-H21 175° | 0.03
- 3: C1-S2-C5-C6 58°; O7-C8-C9-N10 57°; C8-C9-N10-H21 -74° | 0.32
- 4: C1-S2-C5-C6 -64°; O7-C8-C9-N10 62°; C8-C9-N10-H21 -70° | 0.54
- 5: C1-S2-C5-C6 59°; O7-C8-C9-N10 -58°; C8-C9-N10-H21 -66° | 0.92